# Calculated isomers (gas phase, 298.15 K)

## C6H10O2 (±0.18 kcal/mol)

isomer: ΔH relative to the lowest isomer listed (kcal/mol)
C[C@@H]1C[C@H](C)C(=O)O1: 0.0
C[C@@H]1C[C@@H](C)C(=O)O1: 0.7

## C13H10BrN (±0.2 kcal/mol)

N#Cc1ccc(/C=C/C=C/C=C\Br)cc1: 0.0
N#Cc1ccc(/C=C/C=C/C=C/Br)cc1: 0.6
N#Cc1ccc(/C=C/C=C\C=C/Br)cc1: 1.7
N#Cc1ccc(/C=C/C=C\C=C\Br)cc1: 2.1

## C6H11N3O2 (±0.5 kcal/mol)

NC(=O)[C@@H]1CCN(C(N)=O)C1: 0.0
NC(=O)N1CCN(C=O)CC1: 13.7
CC(=O)N/C=N\C(=O)CCN: 21.9
CC(=O)NC[C@@](N)(C#N)CO: 25.2
CN(C)CNC(=O)OCC#N: 41.1
OCC[C@@H](CO)n1cncn1: 44.2
CN(C)COC(=O)[C@@H](N)C#N: 46.7
C[C@@H](CN)COc1nnco1: 59.8
CC(C)COC(=O)CN=[N+]=[N-]: 67.1
C=C[C@@H](CN)N/C=C\[N+](=O)[O-]: 117.0
C=C[C@@H](N/C=C\CN)[N+](=O)[O-]: 121.3

## C8H12O2 (±0.5 kcal/mol)

C=C[C@@H](O)C(=O)CC1CC1: 0.0
C=CC[C@@H](O)[C@H](O)C#CC: 16.5
C#CCC[C@@H](O)[C@H](O)C=C: 18.4

## C4H4BrF3O (±0.19 kcal/mol)

O[C@@H](Br)/C=C/C(F)(F)F: 0.0
O[C@@H](Br)/C=C\C(F)(F)F: 3.0

## C5H9NO2 (±0.4 kcal/mol)

O=CN1CCOCC1: 0.0
N#CC[C@@H](O)CCO: 0.2
O=C/C=N/CCCO: 17.8
O=C(CC1CC1)NO: 39.0

## C10H16F2S (±0.2 kcal/mol)

FC(F)[C@@H]1CCCC[C@H]2CCS[C@H]21: 0.0
FC(F)[C@@H]1CCCC[C@@H]2CCS[C@H]21: 0.0
FC(F)[C@@H]1CCCC[C@H]2CCS[C@@H]21: 1.2
FC(F)[C@@H]1CCCC[C@@H]2CCS[C@@H]21: 2.4

## C5H7F3 (±0.18 kcal/mol)

C/C=C/CC(F)(F)F: 0.0
C/C=C\CC(F)(F)F: 1.3